Enthalpies of homolysis, calculated (gas phase, 298.15 K, ±0.5 kcal/mol)

C=CCCCCCCN

bond: radicals formed, enthalpy of homolysis (kcal/mol)
- C-H: [CH]=CCCCCCCN + [H], 110.9
- C-H: C=[C]CCCCCCN + [H], 107.7
- C-C: [CH]=C + [CH2]CCCCCN, 100.4
- N-H: C=CCCCCCC[NH] + [H], 99.4
- C-H: C=CC[CH]CCCCN + [H], 99.2
- C-H: C=CCCCC[CH]CN + [H], 99.2
- C-H: C=CCC[CH]CCCN + [H], 98.8
- C-H: C=CCCC[CH]CCN + [H], 98.4
- C-H: C=CCCCCC[CH]N + [H], 92.1
- C-C: [CH2]CC=C + [CH2]CCCN, 89.0
- C-C: [CH2]CCCC=C + [CH2]CN, 88.8
- C-C: [CH2]CCC=C + [CH2]CCN, 88.6
- C-N: [CH2]CCCCCC=C + [NH2], 85.2
- C-H: C=C[CH]CCCCCN + [H], 85.2
- C-C: [CH2]CCCCC=C + [CH2]N, 81.6
- C-C: [CH2]C=C + [CH2]CCCCN, 74.4

N#Cc1cscc1O

- C-C: [C]#N + Oc1[c]csc1, 135.9
- C-H: N#Cc1cs[c]c1O + [H], 119.5
- C-H: N#Cc1[c]scc1O + [H], 119.5
- C-O: N#Cc1[c]csc1 + [OH], 112.0
- O-H: N#Cc1cscc1[O] + [H], 84.4